## Calculated conformers (isolated molecules, atoms numbered as in the SMILES, hydrogens last, from a machine-learned potential, ±0.1 kcal/mol)

### NC(=O)C[C@@H](N=O)C(N)=O

conformer	shape	ΔE (kcal/mol)
1	H11-N1-C2-O3 -5°; N1-C2-C4-C5 -159°; C2-C4-C5-N6 74°; C4-C5-N6-O7 -8°; C4-C5-C8-N9 -156°	0.00
2	H11-N1-C2-O3 12°; N1-C2-C4-C5 127°; C2-C4-C5-N6 159°; C4-C5-N6-O7 -3°; C4-C5-C8-N9 -169°	0.21
3	H11-N1-C2-O3 161°; N1-C2-C4-C5 97°; C2-C4-C5-N6 163°; C4-C5-N6-O7 -163°; C4-C5-C8-N9 172°; hydrogen bond N1-H···O10 2.20 Å	0.94
4	H11-N1-C2-O3 -167°; N1-C2-C4-C5 23°; C2-C4-C5-N6 160°; C4-C5-N6-O7 -96°; C4-C5-C8-N9 -98°; hydrogen bond N1-H···O10 1.90 Å	1.25
5	H11-N1-C2-O3 -179°; N1-C2-C4-C5 172°; C2-C4-C5-N6 163°; C4-C5-N6-O7 2°; C4-C5-C8-N9 96°; hydrogen bond N9-H···O3 2.17 Å	1.31

### N[C@@H](CC=O)N=O

conformer	shape	ΔE (kcal/mol)
1	H8-N1-C2-C3 -178°; N1-C2-C3-C4 -62°; C2-C3-C4-O5 136°; N1-C2-N6-O7 -4°	0.00
2	H8-N1-C2-C3 -68°; N1-C2-C3-C4 -65°; C2-C3-C4-O5 -118°; N1-C2-N6-O7 -7°	0.67
3	H8-N1-C2-C3 -180°; N1-C2-C3-C4 -158°; C2-C3-C4-O5 15°; N1-C2-N6-O7 5°	0.81
4	H8-N1-C2-C3 -61°; N1-C2-C3-C4 54°; C2-C3-C4-O5 -11°; N1-C2-N6-O7 110°; hydrogen bond N1-H···O5 2.17 Å	1.23
5	H8-N1-C2-C3 -56°; N1-C2-C3-C4 -58°; C2-C3-C4-O5 133°; N1-C2-N6-O7 131°	1.25